Reaction enthalpies from bond strengths, calculated (isolated molecules, 298.15 K, bond dissociation enthalpies in kcal/mol, ±0.6 kcal/mol)

CCOC(=O)c1cccc([N+](=O)[O-])c1 + chloromethane, CCl -> methane, C + CCOC(=O)c1cc(Cl)cc([N+](=O)[O-])c1: ΔH -3.3 kcal/mol
  broken: H-C in CCOC(=O)c1cccc([N+](=O)[O-])c1 113.8, C-Cl in chloromethane, CCl 83.6
  formed: H-C in methane, C 104.7, C-Cl in CCOC(=O)c1cc(Cl)cc([N+](=O)[O-])c1 96.0